Calculated positions (Å) and forces (eV/Å, ±0.009), distorted molecules. Atoms in the order of the SMILES, hydrogens last

N#CC[C@H]1CCC=C[C@H]1CN

Energy above the relaxed shape: 1.250 eV

25
positions, forces
N -1.477 -3.548 0.899 -0.972 -2.077 -0.600
C -0.951 -2.598 1.239 -1.064 -1.907 -0.833
C -0.404 -1.411 1.556 2.758 5.591 3.009
C -0.736 -0.221 0.652 -0.999 1.890 -0.419
C -0.128 1.163 1.134 -0.043 -2.948 3.888
C -0.556 2.291 0.327 -1.831 1.217 -1.679
C -0.468 2.008 -1.158 0.347 -1.612 0.995
C -0.372 0.769 -1.661 0.345 0.672 0.815
C -0.314 -0.418 -0.794 -0.881 -4.193 -1.146
C 1.028 -1.290 -1.030 -0.558 2.757 0.983
N 2.163 -0.424 -0.454 -1.669 -0.685 -0.642
H 0.722 -1.433 1.576 -0.963 -0.285 0.271
H -0.767 -1.072 2.600 0.726 -0.743 -1.348
H -1.862 -0.072 0.659 1.104 -0.223 -0.069
H 0.967 1.029 1.147 -0.423 0.227 -0.093
H -0.448 1.285 2.273 0.635 -0.053 -2.176
H -1.621 2.607 0.511 0.804 -0.439 0.103
H 0.016 3.169 0.550 0.445 0.504 0.139
H -0.420 2.816 -1.800 -0.182 1.611 -1.226
H -0.293 0.567 -2.711 0.026 0.213 -0.417
H -1.095 -1.162 -1.227 0.918 1.023 0.502
H 1.088 -1.429 -2.113 0.211 -0.151 0.105
H 0.947 -2.277 -0.525 0.308 0.804 -0.245
H 2.213 0.479 -0.953 -0.290 -0.785 0.211
H 2.999 -0.904 -0.667 1.250 -0.408 -0.132

Nc1ccc([C@H]2NC(=O)[C@H]2[C@H]2CO2)cc1

Energy above the relaxed shape: 0.814 eV

27
positions, forces
N 0.020 -2.705 -3.474 -0.100 1.268 -0.397
C 0.150 -2.014 -2.272 0.510 0.999 1.617
C 0.535 -0.614 -2.217 -1.028 -3.825 -3.882
C 0.789 -0.054 -1.061 0.520 3.908 3.806
C 0.603 -0.669 0.185 0.292 -2.122 -0.411
C 0.830 -0.017 1.513 -0.483 0.414 0.048
N 1.768 1.090 1.573 -1.638 0.775 0.085
C 0.883 2.044 2.028 0.640 -0.643 1.245
O 1.038 3.179 2.414 -0.250 -0.364 -0.518
C -0.267 0.989 2.077 1.481 1.343 -4.306
C -1.361 1.351 1.102 -1.077 0.811 0.470
C -1.880 2.757 1.015 0.753 -2.427 -0.442
O -1.100 2.171 -0.030 0.720 0.033 0.127
C 0.291 -2.068 0.157 0.079 2.986 -0.865
C 0.020 -2.700 -1.028 0.223 0.128 -2.095
H -0.193 -2.047 -4.239 0.042 -0.927 0.485
H -0.634 -3.462 -3.399 -0.161 -0.107 -0.293
H 0.638 -0.093 -3.172 0.046 -0.019 0.402
H 1.055 1.040 -1.036 -0.208 -1.218 -0.076
H 1.053 -0.762 2.258 0.098 -0.445 0.239
H 2.730 1.147 1.405 1.349 0.038 -0.331
H -0.635 0.753 2.994 -0.999 -0.555 2.673
H -2.075 0.573 0.895 -0.149 -0.311 -0.103
H -1.426 3.480 1.594 1.192 1.403 0.972
H -2.864 2.952 0.746 -1.674 0.053 -0.389
H 0.208 -2.559 1.062 -0.160 -1.113 1.666
H -0.225 -3.752 -1.091 -0.022 -0.084 0.272